Conformers (calculated, isolated molecules, atoms numbered as in the SMILES, hydrogens last, machine-learned potential, ±0.1 kcal/mol)

**CCc1ccc(S)nn1**

conformer,shape,relative energy (kcal/mol)
1,C1-C2-C3-C4 -85°; C5-C6-S7-H17 180°,0.00
2,C1-C2-C3-C4 -97°; C5-C6-S7-H17 180°,0.03
3,C1-C2-C3-C4 165°; C5-C6-S7-H17 180°,0.59
4,C1-C2-C3-C4 -82°; C5-C6-S7-H17 1°,1.53

**O[C@H](CCl)Cc1ccccc1**

conformer,shape,relative energy (kcal/mol)
1,H12-O1-C2-C3 57°; O1-C2-C3-Cl4 -63°; O1-C2-C5-C6 -175°; C2-C5-C6-C7 76°,0.00
2,H12-O1-C2-C3 -54°; O1-C2-C3-Cl4 61°; O1-C2-C5-C6 -175°; C2-C5-C6-C7 72°,0.26
3,H12-O1-C2-C3 173°; O1-C2-C3-Cl4 171°; O1-C2-C5-C6 -62°; C2-C5-C6-C7 -81°,0.71
4,H12-O1-C2-C3 -52°; O1-C2-C3-Cl4 62°; O1-C2-C5-C6 71°; C2-C5-C6-C7 107°,0.77
5,H12-O1-C2-C3 -60°; O1-C2-C3-Cl4 61°; O1-C2-C5-C6 -68°; C2-C5-C6-C7 -97°,1.02

**NC(=O)COC(=O)[C@H](O)C(F)(F)F**

conformer,shape,relative energy (kcal/mol)
1,H14-N1-C2-O3 1°; N1-C2-C4-O5 -8°; C2-C4-O5-C6 161°; C4-O5-C6-O7 3°; O5-C6-C8-O9 -173°; hydrogen bond O9-H···O7 2.06 Å,0.00
2,H14-N1-C2-O3 165°; N1-C2-C4-O5 171°; C2-C4-O5-C6 -70°; C4-O5-C6-O7 -6°; O5-C6-C8-O9 -172°; hydrogen bond O9-H···O7 2.05 Å,1.67
3,H14-N1-C2-O3 3°; N1-C2-C4-O5 -11°; C2-C4-O5-C6 -88°; C4-O5-C6-O7 4°; O5-C6-C8-O9 -163°; hydrogen bond O9-H···O7 2.11 Å,1.74
4,H14-N1-C2-O3 0°; N1-C2-C4-O5 -5°; C2-C4-O5-C6 -91°; C4-O5-C6-O7 0°; O5-C6-C8-O9 34°,2.46

**CC(=O)N[C@H]1CC(=O)N(C#N)C1**

conformer,shape,relative energy (kcal/mol)
1,C1-C2-N4-C5 179°; C2-N4-C5-C6 174°,0.00
2,C1-C2-N4-C5 -175°; C2-N4-C5-C6 174°,0.94
3,C1-C2-N4-C5 178°; C2-N4-C5-C6 -58°,1.02
4,C1-C2-N4-C5 -174°; C2-N4-C5-C6 78°,1.79